Distorted molecules, calculated positions (Å), relaxed positions (Å), forces (eV/Å, ±0.009) and work on the way back, half of force times distance (eV). Atoms in the order of the SMILES, hydrogens last

# Cc1ccc(N2CCN=N2)cc1

C1: at (0.636, 3.305, 2.192); relaxed (0.612, 3.294, 2.178); force (-1.812, -2.247, -0.307); work (0.036)
C2: at (0.268, 2.065, 1.306); relaxed (0.309, 2.081, 1.343); force (1.631, 0.436, 1.916); work (0.072)
C3: at (1.047, 0.886, 1.459); relaxed (1.061, 0.918, 1.458); force (-0.061, 1.224, -0.082); work (0.019)
C4: at (0.781, -0.219, 0.680); relaxed (0.765, -0.217, 0.709); force (0.474, -0.236, 0.894); work (0.009)
C5: at (-0.303, -0.199, -0.188); relaxed (-0.308, -0.205, -0.180); force (0.173, -0.331, -0.069); work (0.000)
N6: at (-0.585, -1.347, -0.899); relaxed (-0.622, -1.361, -0.908); force (-1.899, 0.344, -0.898); work (0.037)
C7: at (0.259, -2.452, -1.056); relaxed (0.292, -2.485, -1.060); force (1.805, -1.776, 0.854); work (0.057)
C8: at (-0.424, -3.237, -2.157); relaxed (-0.431, -3.247, -2.161); force (0.197, -0.883, 0.018); work (0.004)
N9: at (-1.258, -2.246, -2.785); relaxed (-1.321, -2.233, -2.779); force (-1.188, 2.070, 0.351); work (0.052)
N10: at (-1.366, -1.210, -2.044); relaxed (-1.391, -1.232, -2.042); force (0.559, -1.640, -0.811); work (0.010)
C11: at (-1.094, 0.917, -0.326); relaxed (-1.077, 0.956, -0.309); force (1.552, 1.887, 2.288); work (0.069)
C12: at (-0.811, 2.076, 0.453); relaxed (-0.760, 2.075, 0.444); force (0.707, -1.984, -0.747); work (0.022)
H13: at (1.658, 3.349, 2.461); relaxed (1.663, 3.323, 2.457); force (1.006, -0.131, 0.149); work (0.004)
H14: at (0.372, 4.149, 1.626); relaxed (0.376, 4.209, 1.640); force (-0.282, 1.392, -0.475); work (0.038)
H15: at (0.021, 3.264, 3.107); relaxed (0.026, 3.291, 3.098); force (0.304, 0.184, -0.326); work (0.005)
H16: at (1.903, 0.892, 2.153); relaxed (1.899, 0.890, 2.142); force (-0.568, -0.047, -0.410); work (0.003)
H17: at (1.393, -1.103, 0.854); relaxed (1.368, -1.105, 0.827); force (-0.278, 0.108, -0.364); work (0.008)
H18: at (0.399, -3.052, -0.132); relaxed (0.375, -3.049, -0.135); force (-0.263, 0.447, -0.463); work (0.005)
H19: at (1.254, -2.136, -1.368); relaxed (1.284, -2.138, -1.364); force (0.307, 0.124, -0.098); work (0.004)
H20: at (0.259, -3.658, -2.920); relaxed (0.219, -3.668, -2.921); force (-0.387, 0.111, 0.613); work (0.007)
H21: at (-1.094, -4.040, -1.768); relaxed (-1.071, -4.037, -1.768); force (0.490, 0.463, -0.281); work (0.006)
H22: at (-1.891, 0.977, -0.960); relaxed (-1.905, 0.972, -0.999); force (-1.832, -0.273, -1.618); work (0.045)
H23: at (-1.387, 2.952, 0.336); relaxed (-1.360, 2.969, 0.328); force (-0.637, 0.757, -0.134); work (-0.002)

Sum of the work: 0.513 eV. Energy above the relaxed shape: 0.511 eV

# CC(=O)/C=C/C(=O)OO

C1: at (2.052, 1.766, 0.980); relaxed (2.060, 1.863, 1.029); force (0.102, 4.545, 2.308); work (0.277)
C2: at (0.613, 1.529, 0.801); relaxed (0.613, 1.529, 0.801); force (-0.642, -1.052, -0.558); work (0.000)
O3: at (-0.292, 2.252, 1.153); relaxed (-0.292, 2.252, 1.153); force (0.285, 0.167, 0.093); work (0.000)
C4: at (0.339, 0.232, 0.110); relaxed (0.339, 0.232, 0.110); force (-0.412, -0.106, -0.088); work (0.000)
C5: at (-0.912, -0.174, -0.115); relaxed (-0.912, -0.174, -0.115); force (0.020, -0.064, -0.020); work (0.000)
C6: at (-1.156, -1.458, -0.794); relaxed (-1.156, -1.458, -0.794); force (-0.011, 0.028, 0.016); work (0.000)
O7: at (-0.330, -2.237, -1.208); relaxed (-0.330, -2.237, -1.208); force (-0.007, -0.008, -0.004); work (0.000)
O8: at (-2.478, -1.680, -0.907); relaxed (-2.478, -1.680, -0.907); force (0.010, -0.029, -0.025); work (0.000)
O9: at (-2.719, -2.928, -1.571); relaxed (-2.719, -2.928, -1.571); force (-0.010, 0.013, 0.015); work (0.000)
H10: at (2.523, 1.085, 1.638); relaxed (2.523, 1.085, 1.638); force (0.376, -1.054, 0.408); work (0.000)
H11: at (2.148, 2.824, 1.525); relaxed (2.148, 2.824, 1.525); force (-0.133, -2.146, -1.106); work (0.000)
H12: at (2.589, 1.881, 0.076); relaxed (2.589, 1.881, 0.076); force (0.422, -0.304, -1.044); work (0.000)
H13: at (1.171, -0.383, -0.210); relaxed (1.171, -0.383, -0.210); force (-0.001, 0.006, 0.009); work (0.000)
H14: at (-1.760, 0.420, 0.195); relaxed (-1.760, 0.420, 0.195); force (-0.001, 0.004, -0.002); work (0.000)
H15: at (-1.796, -3.224, -1.723); relaxed (-1.796, -3.224, -1.723); force (0.003, 0.001, -0.005); work (0.000)

Sum of the work: 0.277 eV. Energy above the relaxed shape: 0.300 eV

# CC(CO)=[N+]=[N-]

C1: at (-1.002, 1.119, -0.203); relaxed (-1.012, 1.101, -0.186); force (-0.167, -2.150, 3.288); work (0.048)
C2: at (-0.346, -0.290, -0.137); relaxed (-0.307, -0.222, -0.185); force (3.793, 5.658, -0.910); work (0.288)
C3: at (1.173, -0.414, -0.241); relaxed (1.180, -0.348, -0.216); force (-0.631, -0.222, 1.412); work (0.008)
O4: at (1.772, 0.204, 0.928); relaxed (1.813, 0.172, 0.948); force (-0.301, -1.147, 0.223); work (0.014)
N5: at (-0.988, -1.308, -0.006); relaxed (-1.004, -1.311, -0.078); force (-3.718, -5.111, -0.652); work (0.061)
N6: at (-1.618, -2.277, -0.069); relaxed (-1.620, -2.271, -0.003); force (0.314, 0.377, 0.707); work (0.024)
H7: at (-0.730, 1.672, 0.738); relaxed (-0.723, 1.696, 0.681); force (-0.113, -0.265, -1.158); work (0.029)
H8: at (-0.743, 1.622, -1.065); relaxed (-0.753, 1.669, -1.080); force (0.781, 1.099, -1.699); work (0.035)
H9: at (-2.075, 0.979, -0.181); relaxed (-2.090, 0.968, -0.168); force (-0.242, 0.059, -0.067); work (0.001)
H10: at (1.477, -1.478, -0.414); relaxed (1.458, -1.390, -0.385); force (-0.207, 0.772, 0.431); work (0.042)
H11: at (1.555, 0.172, -1.044); relaxed (1.582, 0.248, -1.035); force (0.124, 0.431, -0.720); work (0.015)
H12: at (1.438, -0.280, 1.715); relaxed (1.477, -0.311, 1.705); force (0.367, 0.500, -0.857); work (0.004)

Sum of the work: 0.570 eV. Energy above the relaxed shape: 0.538 eV

# CC#C[C@@H]1CCC=C[C@H]1CC(=O)O

C1: at (-1.352, 4.001, 0.269); relaxed (-1.352, 4.001, 0.269); force (0.020, -0.006, -0.015); work (0.000)
C2: at (-0.906, 2.670, -0.137); relaxed (-0.906, 2.670, -0.137); force (-0.026, 0.085, 0.028); work (0.000)
C3: at (-0.535, 1.574, -0.478); relaxed (-0.535, 1.574, -0.478); force (0.029, -0.094, -0.014); work (0.000)
C4: at (-0.114, 0.225, -0.861); relaxed (-0.114, 0.225, -0.861); force (-0.067, -0.037, -0.039); work (0.000)
C5: at (-1.133, -0.444, -1.786); relaxed (-1.133, -0.444, -1.786); force (-0.017, -0.001, -0.007); work (0.000)
C6: at (-0.585, -1.764, -2.313); relaxed (-0.585, -1.764, -2.313); force (-0.001, -0.013, 0.020); work (0.000)
C7: at (0.026, -2.582, -1.213); relaxed (0.026, -2.582, -1.213); force (0.002, -0.004, -0.012); work (0.000)
C8: at (0.317, -2.089, -0.008); relaxed (0.317, -2.089, -0.008); force (-0.135, -0.073, -0.090); work (0.000)
C9: at (0.123, -0.649, 0.382); relaxed (0.123, -0.649, 0.382); force (1.280, 0.056, -0.358); work (0.000)
C10: at (1.432, -0.146, 1.103); relaxed (1.321, -0.129, 1.170); force (-8.147, 1.471, 4.825); work (0.626)
C11: at (1.460, -0.765, 2.523); relaxed (1.460, -0.765, 2.523); force (0.909, -0.047, -1.027); work (0.000)
O12: at (0.630, -1.433, 3.082); relaxed (0.630, -1.433, 3.082); force (-0.064, 0.353, -0.257); work (0.000)
O13: at (2.657, -0.484, 3.082); relaxed (2.657, -0.484, 3.082); force (0.005, -0.011, 0.277); work (0.000)
H14: at (-1.042, 4.749, -0.459); relaxed (-1.042, 4.749, -0.459); force (-0.001, -0.001, 0.005); work (0.000)
H15: at (-0.929, 4.272, 1.234); relaxed (-0.929, 4.272, 1.234); force (-0.003, 0.002, -0.001); work (0.000)
H16: at (-2.436, 4.036, 0.350); relaxed (-2.436, 4.036, 0.350); force (-0.015, 0.000, 0.004); work (0.000)
H17: at (0.835, 0.299, -1.404); relaxed (0.835, 0.299, -1.404); force (-0.014, 0.005, -0.012); work (0.000)
H18: at (-1.384, 0.226, -2.606); relaxed (-1.384, 0.226, -2.606); force (-0.011, 0.005, -0.017); work (0.000)
H19: at (-2.049, -0.622, -1.217); relaxed (-2.049, -0.622, -1.217); force (0.000, 0.003, -0.005); work (0.000)
H20: at (0.163, -1.577, -3.089); relaxed (0.163, -1.577, -3.089); force (-0.002, 0.002, -0.002); work (0.000)
H21: at (-1.381, -2.335, -2.793); relaxed (-1.381, -2.335, -2.793); force (0.001, 0.005, -0.001); work (0.000)
H22: at (0.224, -3.628, -1.416); relaxed (0.224, -3.628, -1.416); force (0.010, 0.003, -0.011); work (0.000)
H23: at (0.717, -2.747, 0.755); relaxed (0.717, -2.747, 0.755); force (-0.010, 0.010, 0.005); work (0.000)
H24: at (-0.755, -0.572, 1.029); relaxed (-0.755, -0.572, 1.029); force (0.333, 0.150, 0.231); work (0.000)
H25: at (2.250, -0.279, 0.619); relaxed (2.250, -0.279, 0.619); force (5.209, -0.881, -3.102); work (0.000)
H26: at (1.223, 0.947, 1.334); relaxed (1.223, 0.947, 1.334); force (0.671, -1.003, -0.481); work (0.000)
H27: at (2.651, -0.903, 3.951); relaxed (2.651, -0.903, 3.951); force (0.042, 0.024, 0.059); work (0.000)

Sum of the work: 0.626 eV. Energy above the relaxed shape: 0.573 eV

# CC(=O)OC[C@@H](CO)c1ccc([N+](=O)[O-])cc1

C1: at (-3.716, -0.368, 1.539); relaxed (-3.664, -0.354, 1.539); force (2.641, -1.959, -0.652); work (0.055)
C2: at (-2.854, 0.749, 1.135); relaxed (-2.848, 0.798, 1.042); force (1.118, 4.539, -1.042); work (0.163)
O3: at (-2.832, 1.942, 1.590); relaxed (-2.852, 1.906, 1.526); force (-0.250, -4.461, -1.104); work (0.118)
O4: at (-2.111, 0.392, 0.030); relaxed (-2.103, 0.440, -0.013); force (-0.158, 1.466, 0.604); work (0.022)
C5: at (-1.342, 1.457, -0.619); relaxed (-1.297, 1.461, -0.635); force (1.400, 0.805, 2.646); work (0.012)
C6: at (0.164, 1.524, -0.175); relaxed (0.151, 1.450, -0.158); force (-1.399, -3.733, 2.024); work (0.164)
C7: at (0.268, 1.715, 1.390); relaxed (0.278, 1.732, 1.344); force (1.788, 0.363, -1.439); work (0.045)
O8: at (-0.231, 2.922, 1.747); relaxed (-0.239, 2.991, 1.697); force (0.687, 2.488, 0.573); work (0.069)
C9: at (0.910, 0.184, -0.480); relaxed (0.910, 0.204, -0.538); force (1.721, 4.032, -2.287); work (0.107)
C10: at (2.077, 0.283, -1.306); relaxed (2.061, 0.311, -1.322); force (-0.803, 2.081, 1.137); work (0.026)
C11: at (2.822, -0.793, -1.594); relaxed (2.806, -0.808, -1.667); force (2.732, -2.407, -2.597); work (0.091)
C12: at (2.394, -2.100, -1.217); relaxed (2.382, -2.045, -1.212); force (-2.497, 3.199, 1.937); work (0.108)
N13: at (3.096, -3.232, -1.546); relaxed (3.160, -3.239, -1.568); force (5.675, 1.178, -3.474); work (0.216)
O14: at (4.170, -3.122, -2.253); relaxed (4.165, -3.078, -2.245); force (-1.972, 0.800, 0.923); work (0.026)
O15: at (2.782, -4.278, -1.153); relaxed (2.754, -4.319, -1.166); force (-2.232, -4.153, 1.950); work (0.104)
C16: at (1.248, -2.217, -0.371); relaxed (1.249, -2.194, -0.429); force (1.727, 0.041, -1.559); work (0.047)
C17: at (0.584, -1.031, -0.059); relaxed (0.519, -1.063, -0.092); force (-3.695, -3.090, 2.294); work (0.132)
H18: at (-4.239, -0.047, 2.354); relaxed (-4.280, -0.029, 2.369); force (-1.877, 0.537, 1.868); work (0.057)
H19: at (-4.284, -0.734, 0.680); relaxed (-4.283, -0.743, 0.735); force (0.012, 0.092, 0.413); work (0.011)
H20: at (-2.998, -1.191, 1.903); relaxed (-3.001, -1.157, 1.861); force (-1.156, 0.946, -0.672); work (0.032)
H21: at (-1.707, 2.475, -0.485); relaxed (-1.745, 2.432, -0.441); force (-0.686, -0.298, 0.696); work (0.035)
H22: at (-1.396, 1.319, -1.628); relaxed (-1.345, 1.242, -1.699); force (-0.184, -1.065, -2.615); work (0.129)
H23: at (0.579, 2.373, -0.644); relaxed (0.618, 2.297, -0.668); force (0.750, 0.723, -0.621); work (-0.005)
H24: at (1.357, 1.729, 1.694); relaxed (1.335, 1.732, 1.605); force (-1.090, -0.330, -0.456); work (0.032)
H25: at (-0.245, 0.975, 1.942); relaxed (-0.196, 0.927, 1.917); force (-0.330, -1.480, 0.277); work (0.024)
H26: at (-1.167, 2.901, 1.830); relaxed (-1.199, 2.906, 1.737); force (-1.180, -0.291, -0.012); work (0.019)
H27: at (2.443, 1.281, -1.611); relaxed (2.379, 1.286, -1.667); force (-0.405, -0.695, 0.096); work (0.009)
H28: at (3.764, -0.717, -2.298); relaxed (3.695, -0.737, -2.273); force (-2.004, -0.190, 1.707); work (0.092)
H29: at (0.919, -3.214, -0.066); relaxed (0.957, -3.178, -0.096); force (0.034, 0.578, 0.002); work (0.011)
H30: at (-0.404, -1.167, 0.501); relaxed (-0.367, -1.171, 0.513); force (1.636, 0.286, -0.614); work (0.026)

Sum of the work: 1.975 eV. Energy above the relaxed shape: 1.979 eV